Geometry and vibrations, computed (isolated molecules, Å, at the energy minimum):

**CS(=O)(=O)C(=S)Cc1ccncc1, C8H9NO2S2**

22
CS(=O)(=O)C(=S)Cc1ccncc1
H 3.175 1.062 1.964
S -1.201 -2.141 0.027
H 0.657 -1.077 -1.499
C 0.875 2.194 -0.828
C -1.188 -0.459 -0.601
C 1.778 0.412 0.471
C -2.680 -2.315 0.965
N 2.464 2.676 0.910
H 0.236 2.574 -1.613
C 0.101 -0.155 -1.333
C 1.652 3.066 -0.075
C 0.938 0.832 -0.556
H -2.676 -1.608 1.788
H 1.622 4.130 -0.274
O -1.278 -2.989 -1.126
O -0.079 -2.250 0.915
H -0.165 0.266 -2.301
C 2.513 1.366 1.164
H -3.541 -2.174 0.321
H 1.847 -0.634 0.734
S -2.415 0.559 -0.386
H -2.634 -3.338 1.333

Frequencies (harmonic, cm-1): 19, 39, 57, 81, 178, 181, 216, 222, 243, 310, 334, 350, 384, 444, 488, 506, 518, 593, 675, 677, 757, 781, 821, 855, 888, 892, 970, 973, 982, 1001, 1005, 1010, 1095, 1109, 1174, 1183, 1232, 1244, 1258, 1286, 1330, 1356, 1364, 1374, 1446, 1452, 1457, 1483, 1531, 1613, 1644, 3066, 3070, 3123, 3173, 3173, 3177, 3196, 3197, 3205
Zero-point energy: 102.2 kcal/mol
Entropy at 298.15 K (vibrations below 60 cm^-1 counted as 60): 470.5 J/(mol K)
Rotational constants (GHz): 1.249, 0.396, 0.347

**CS(=O)(=O)CC(=S)C=O, C4H6O3S2**

15
CS(=O)(=O)CC(=S)C=O
O -0.549 -1.715 0.361
H 0.253 1.273 -1.248
C -2.099 0.347 0.056
S -0.865 -0.718 -0.618
C 1.236 0.551 0.533
O 2.752 -1.227 0.113
H -2.328 1.127 -0.665
H -1.750 0.763 0.997
H 1.227 -0.221 -1.457
C 0.576 0.343 -0.788
O -1.268 -1.089 -1.939
C 2.263 -0.480 0.921
H -2.966 -0.289 0.220
S 0.958 1.794 1.534
H 2.560 -0.458 1.979

Frequencies (harmonic, cm-1): 48, 69, 105, 127, 192, 215, 248, 319, 349, 376, 420, 472, 509, 584, 703, 768, 810, 904, 973, 982, 994, 1089, 1182, 1222, 1260, 1283, 1354, 1388, 1394, 1440, 1459, 1461, 1747, 3004, 3064, 3073, 3156, 3169, 3180
Zero-point energy: 64.5 kcal/mol
Entropy at 298.15 K (vibrations below 60 cm^-1 counted as 60): 418.1 J/(mol K)
Rotational constants (GHz): 1.742, 0.959, 0.724